Bond dissociation enthalpies of O=[N+]([O-])c1csc(Cl)n1, computed (isolated molecules, 298.15 K, from a machine-learned potential, ±0.5 kcal/mol)

bond	radicals formed	bond dissociation enthalpy (kcal/mol)
C-Cl	O=[N+]([O-])c1cs[c]n1 + chlorine atom ([Cl])	93.4
C-H	O=[N+]([O-])c1[c]sc(Cl)n1 + hydrogen atom ([H])	120.9
C-N	O=[N+][O-] + Clc1n[c]cs1	70.1